Calculated positions (Å), relaxed positions (Å), forces (eV/Å, ±0.009) and work on the way back, half of force times distance (eV), a distorted molecule. Atoms in the order of the SMILES, hydrogens last

CC(=O)[C@@H]1C(=O)OC[C@H]1C1CCC1

Positions:
C1 2.393 1.641 -2.325
C2 1.738 1.451 -0.922
O3 2.459 1.805 0.122
C4 0.367 0.793 -0.800
C5 -0.660 1.817 -1.195
O6 -0.847 2.228 -2.251
O7 -1.278 2.175 -0.020
C8 -0.661 1.631 1.101
C9 0.063 0.372 0.611
C10 -0.793 -0.953 0.505
C11 -0.348 -2.196 0.091
C12 -1.165 -2.893 1.208
C13 -1.311 -1.421 1.915
H14 2.588 0.726 -2.703
H15 1.582 2.007 -2.959
H16 3.203 2.247 -2.229
H17 0.352 0.052 -1.608
H18 -1.413 1.383 1.828
H19 0.057 2.218 1.609
H20 0.903 0.116 1.120
H21 -1.728 -0.623 -0.063
H22 0.781 -2.316 0.302
H23 -0.428 -2.533 -0.983
H24 -2.224 -3.233 0.800
H25 -0.785 -3.742 1.754
H26 -2.197 -1.190 2.402
H27 -0.535 -1.386 2.624

Relaxed positions:
C1 2.322 1.646 -2.313
C2 1.796 1.434 -0.924
O3 2.395 1.765 0.073
C4 0.421 0.771 -0.827
C5 -0.633 1.827 -1.159
O6 -0.907 2.267 -2.238
O7 -1.236 2.230 -0.025
C8 -0.651 1.577 1.121
C9 0.043 0.327 0.579
C10 -0.886 -0.868 0.552
C11 -0.312 -2.234 0.106
C12 -1.178 -2.900 1.199
C13 -1.279 -1.524 1.896
H14 2.567 0.675 -2.746
H15 1.549 2.093 -2.937
H16 3.210 2.268 -2.285
H17 0.354 -0.017 -1.576
H18 -1.461 1.351 1.809
H19 0.052 2.267 1.583
H20 0.930 0.101 1.171
H21 -1.787 -0.636 -0.024
H22 0.749 -2.298 0.352
H23 -0.460 -2.545 -0.926
H24 -2.142 -3.211 0.802
H25 -0.742 -3.721 1.759
H26 -2.230 -1.248 2.344
H27 -0.484 -1.395 2.632

Forces:
C1 -4.699 0.789 2.250
C2 4.508 1.575 3.033
O3 -3.660 -1.588 -4.222
C4 2.027 0.139 -0.808
C5 1.082 -1.651 4.849
O6 -1.382 1.871 -3.651
O7 -0.777 1.542 -1.351
C8 -0.038 -2.572 0.694
C9 -2.694 -1.420 -2.714
C10 -4.511 7.790 2.212
C11 4.107 -5.154 -1.436
C12 -3.203 0.292 -0.765
C13 2.086 -3.183 -2.608
H14 1.052 -3.102 -1.106
H15 0.329 0.496 -0.156
H16 2.153 1.672 0.053
H17 -0.076 -0.306 0.405
H18 -0.561 -0.077 0.162
H19 0.694 1.361 -0.063
H20 2.568 -0.259 1.676
H21 0.904 -0.534 0.441
H22 -1.426 0.071 -0.073
H23 -0.336 0.429 1.143
H24 2.064 0.767 0.703
H25 0.427 0.007 0.181
H26 -1.837 0.688 0.205
H27 1.202 0.358 0.945

Work:
C1 0.182
C2 0.114
O3 0.252
C4 0.064
C5 0.094
O6 0.054
O7 0.029
C8 0.076
C9 0.102
C10 0.593
C11 0.161
C12 0.023
C13 0.222
H14 0.092
H15 0.014
H16 0.024
H17 0.017
H18 0.013
H19 0.032
H20 0.079
H21 -0.015
H22 0.022
H23 0.035
H24 0.094
H25 0.010
H26 0.004
H27 0.033

Sum of the work: 2.423 eV. Energy above the relaxed shape: 2.414 eV